Reaction enthalpies from bond strengths (calculated, gas phase, 298.15 K, bond dissociation enthalpies in kJ/mol, machine-learned potential, ±2 kJ/mol):

N#CCC(O)CC=O + C (methane) → CO (methanol) + N#CCCCC=O: ΔH 42.6 kJ/mol
  broken: O-C in N#CCC(O)CC=O 410.3, C-H in C (methane) 438.0
  formed: O-C in CO (methanol) 384.1, C-H in N#CCCCC=O 421.6